Conformers, calculated (isolated molecules, atoms numbered as in the SMILES, hydrogens last, ±0.4 kJ/mol)

C1CSC[C@H]2CCNCC[C@@H]2C1:

conformer,shape,energy above the lowest (kJ/mol)
1,differs in other angles,0.00
2,differs in other angles,2.61
3,differs in other angles,7.09
4,differs in other angles,12.14
5,differs in other angles,12.77

COC(=O)/C=N/CC(C)=O:

conformer,shape,energy above the lowest (kJ/mol)
1,C1-O2-C3-O4 0°; O2-C3-C5-N6 -4°; C5-N6-C7-C8 -131°; N6-C7-C8-C9 -29°,0.00
2,C1-O2-C3-O4 0°; O2-C3-C5-N6 177°; C5-N6-C7-C8 -128°; N6-C7-C8-C9 -29°,2.25

CC(=O)CC[C@H](C(=O)O)[Si](C)(C)C:

conformer,shape,energy above the lowest (kJ/mol)
1,C1-C2-C4-C5 169°; C2-C4-C5-C6 -69°; C4-C5-C6-C7 -68°; C5-C6-C7-O8 -31°; C6-C7-O9-H22 177°,0.00
2,C1-C2-C4-C5 -91°; C2-C4-C5-C6 178°; C4-C5-C6-C7 -66°; C5-C6-C7-O8 -32°; C6-C7-O9-H22 177°,5.88
3,C1-C2-C4-C5 -180°; C2-C4-C5-C6 -177°; C4-C5-C6-C7 -61°; C5-C6-C7-O8 146°; C6-C7-O9-H22 -177°,7.61
4,C1-C2-C4-C5 -83°; C2-C4-C5-C6 -64°; C4-C5-C6-C7 -67°; C5-C6-C7-O8 -28°; C6-C7-O9-H22 179°,8.20